Calculated bond lengths and angles (gas phase, atoms numbered as in the SMILES, hydrogens last)

CN(C)[C@@H]1C=CC2=CC=C[C@@H]21

bond,length (Å)
C1-N2,1.451
N2-C3,1.454
N2-C4,1.456
C4-C5,1.518
C5=C6,1.347
C6-C7,1.451
C7=C8,1.353
C8-C9,1.463
C9=C10,1.355
C10-C11,1.501
C11-C4,1.569
C11-C7,1.498

angle,value (degrees)
C1-N2-C3,110.7
C1-N2-C4,111.8
C3-N2-C4,113.8
N2-C4-C5,111.1
N2-C4-C11,118.4
C5-C4-C11,100.8
C4-C5-C6,112.9
C5-C6-C7,108.9
C6-C7-C8,139.5
C6-C7-C11,108.0
C8-C7-C11,110.3
C7-C8-C9,107.6
C8-C9-C10,110.4
C9-C10-C11,108.2

CN(C)[C@@H]1C=CC2=CC=C[C@H]21

bond,length (Å)
C1-N2,1.450
N2-C3,1.450
N2-C4,1.449
C4-C5,1.516
C5=C6,1.346
C6-C7,1.452
C7=C8,1.352
C8-C9,1.465
C9=C10,1.354
C10-C11,1.495
C11-C4,1.568
C11-C7,1.502

angle,value (degrees)
C1-N2-C3,110.6
C1-N2-C4,111.7
C3-N2-C4,113.9
N2-C4-C5,113.4
N2-C4-C11,118.7
C5-C4-C11,101.4
C4-C5-C6,112.0
C5-C6-C7,108.4
C6-C7-C8,138.4
C6-C7-C11,108.3
C8-C7-C11,110.1
C7-C8-C9,107.7
C8-C9-C10,110.3
C9-C10-C11,108.6

CN[C@@H](/C=C/c1cccc(NO)c1)SC1(/C(O)=N\O)CCCCC1

bond,length (Å)
C1-N2,1.456
N2-C3,1.434
C3-C4,1.504
C4=C5,1.337
C5-C6,1.467
C6:C7,1.395
C7:C8,1.392
C8:C9,1.385
C9:C10,1.398
C10-N11,1.415
N11-O12,1.423
C10:C13,1.386
C3-S14,1.861
S14-C15,1.835
C15-C16,1.516
C16-O17,1.355
C16=N18,1.280
N18-O19,1.412
C15-C20,1.533
C20-C21,1.528
C21-C22,1.524
C22-C23,1.524
C23-C24,1.526
C13:C6,1.400
C24-C15,1.543

angle,value (degrees)
C1-N2-C3,116.7
N2-C3-C4,113.7
N2-C3-S14,117.2
C4-C3-S14,104.1
C3-C4-C5,123.8
C4-C5-C6,125.7
C5-C6-C7,118.7
C5-C6-C13,122.2
C7-C6-C13,119.1
C6-C7-C8,120.3
C7-C8-C9,120.4
C8-C9-C10,119.5
C9-C10-N11,117.7
C9-C10-C13,120.3